Reaction energies, computed (isolated molecules, 298.15 K, from a machine-learned potential, ±5 kJ/mol):

| reaction | type | heat of reaction (kJ/mol) |
| --- | --- | --- |
| CC(Oc1nnc(C#N)n1C(=O)c1nnno1)C(C)(C)C + CO → COC(O)(c1nnno1)n1c(C#N)nnc1OC(C)C(C)(C)C | addition of methanol to the carbonyl group | -54.2 |
| CC(Oc1nnc(C#N)n1C(=O)c1nnno1)C(C)(C)C + O → CC(Oc1nnc(C#N)n1C(O)(O)c1nnno1)C(C)(C)C | hydration of the carbonyl group | -37.3 |